# Enthalpies of homolysis (calculated, gas phase, 298.15 K, some bonds left out, from a machine-learned potential, ±0.5 kcal/mol)

## CC(=O)c1ccc(C(=O)O)nc1

{"bond": "C-C", "radicals_formed": "[CH3] + O=[C]c1ccc(C(=O)O)nc1", "enthalpy_of_homolysis_kcal_per_mol": 86.4}
{"bond": "C-H", "radicals_formed": "[CH2]C(=O)c1ccc(C(=O)O)nc1 + [H]", "enthalpy_of_homolysis_kcal_per_mol": 96.8}
{"bond": "C-C", "radicals_formed": "C[C]=O + O=C(O)c1cc[c]cn1", "enthalpy_of_homolysis_kcal_per_mol": 97.7}
{"bond": "C-C", "radicals_formed": "CC(=O)c1cc[c]nc1 + O=[C]O", "enthalpy_of_homolysis_kcal_per_mol": 101.9}
{"bond": "C-H", "radicals_formed": "CC(=O)c1[c]nc(C(=O)O)cc1 + [H]", "enthalpy_of_homolysis_kcal_per_mol": 108.1}
{"bond": "C-H", "radicals_formed": "CC(=O)c1[c]cc(C(=O)O)nc1 + [H]", "enthalpy_of_homolysis_kcal_per_mol": 112.1}
{"bond": "C-O", "radicals_formed": "CC(=O)c1ccc([C]=O)nc1 + [OH]", "enthalpy_of_homolysis_kcal_per_mol": 112.7}
{"bond": "O-H", "radicals_formed": "CC(=O)c1ccc(C([O])=O)nc1 + [H]", "enthalpy_of_homolysis_kcal_per_mol": 112.8}
{"bond": "C-H", "radicals_formed": "CC(=O)c1c[c]c(C(=O)O)nc1 + [H]", "enthalpy_of_homolysis_kcal_per_mol": 115.9}

## CC(=O)C1CCCC1CO

{"bond": "C-C", "radicals_formed": "C[C]=O + OCC1[CH]CCC1", "enthalpy_of_homolysis_kcal_per_mol": 82.2}
{"bond": "C-C", "radicals_formed": "[CH3] + O=[C]C1CCCC1CO", "enthalpy_of_homolysis_kcal_per_mol": 85.1}
{"bond": "C-C", "radicals_formed": "CC(=O)C1[CH]CCC1 + [CH2]O", "enthalpy_of_homolysis_kcal_per_mol": 85.4}
{"bond": "C-H", "radicals_formed": "CC(=O)[C]1CCCC1CO + [H]", "enthalpy_of_homolysis_kcal_per_mol": 85.6}
{"bond": "C-H", "radicals_formed": "CC(=O)C1CCCC1[CH]O + [H]", "enthalpy_of_homolysis_kcal_per_mol": 94.5}
{"bond": "C-O", "radicals_formed": "[CH2]C1CCCC1C(C)=O + [OH]", "enthalpy_of_homolysis_kcal_per_mol": 95.4}
{"bond": "C-H", "radicals_formed": "[CH2]C(=O)C1CCCC1CO + [H]", "enthalpy_of_homolysis_kcal_per_mol": 96.4}
{"bond": "C-H", "radicals_formed": "CC(=O)C1[CH]CCC1CO + [H]", "enthalpy_of_homolysis_kcal_per_mol": 96.6}
{"bond": "C-H", "radicals_formed": "CC(=O)C1CCC[C]1CO + [H]", "enthalpy_of_homolysis_kcal_per_mol": 96.6}
{"bond": "C-H", "radicals_formed": "CC(=O)C1C[CH]CC1CO + [H]", "enthalpy_of_homolysis_kcal_per_mol": 96.7}
{"bond": "C-H", "radicals_formed": "CC(=O)C1CC[CH]C1CO + [H]", "enthalpy_of_homolysis_kcal_per_mol": 98.4}
{"bond": "O-H", "radicals_formed": "CC(=O)C1CCCC1C[O] + [H]", "enthalpy_of_homolysis_kcal_per_mol": 106.1}

## COC(O)(CC(C)=O)CN(C)C

{"bond": "C-N", "radicals_formed": "C[N]CC(O)(CC(C)=O)OC + [CH3]", "enthalpy_of_homolysis_kcal_per_mol": 78.0}
{"bond": "C-C", "radicals_formed": "CO[C](O)CC(C)=O + [CH2]N(C)C", "enthalpy_of_homolysis_kcal_per_mol": 80.1}
{"bond": "C-N", "radicals_formed": "[CH2]C(O)(CC(C)=O)OC + C[N]C", "enthalpy_of_homolysis_kcal_per_mol": 80.3}
{"bond": "C-C", "radicals_formed": "CO[C](O)CN(C)C + [CH2]C(C)=O", "enthalpy_of_homolysis_kcal_per_mol": 81.3}
{"bond": "C-O", "radicals_formed": "[CH3] + CC(=O)CC([O])(O)CN(C)C", "enthalpy_of_homolysis_kcal_per_mol": 82.8}
{"bond": "C-C", "radicals_formed": "[CH2]C(O)(CN(C)C)OC + C[C]=O", "enthalpy_of_homolysis_kcal_per_mol": 84.8}
{"bond": "C-C", "radicals_formed": "COC(O)(C[C]=O)CN(C)C + [CH3]", "enthalpy_of_homolysis_kcal_per_mol": 85.7}
{"bond": "C-O", "radicals_formed": "C[O] + CC(=O)C[C](O)CN(C)C", "enthalpy_of_homolysis_kcal_per_mol": 86.7}
{"bond": "C-H", "radicals_formed": "[CH2]N(C)CC(O)(CC(C)=O)OC + [H]", "enthalpy_of_homolysis_kcal_per_mol": 92.8}
{"bond": "C-H", "radicals_formed": "COC(O)([CH]N(C)C)CC(C)=O + [H]", "enthalpy_of_homolysis_kcal_per_mol": 93.0}
{"bond": "C-H", "radicals_formed": "COC(O)([CH]C(C)=O)CN(C)C + [H]", "enthalpy_of_homolysis_kcal_per_mol": 95.4}
{"bond": "C-H", "radicals_formed": "[CH2]C(=O)CC(O)(CN(C)C)OC + [H]", "enthalpy_of_homolysis_kcal_per_mol": 96.2}
{"bond": "C-H", "radicals_formed": "[CH2]OC(O)(CC(C)=O)CN(C)C + [H]", "enthalpy_of_homolysis_kcal_per_mol": 96.7}
{"bond": "C-O", "radicals_formed": "CO[C](CC(C)=O)CN(C)C + [OH]", "enthalpy_of_homolysis_kcal_per_mol": 102.1}

## NC1CCN(Br)C(=O)C1

{"bond": "Br-N", "radicals_formed": "NC1CC[N]C(=O)C1 + [Br]", "enthalpy_of_homolysis_kcal_per_mol": 53.7}
{"bond": "C-N", "radicals_formed": "[NH2] + O=C1C[CH]CCN1Br", "enthalpy_of_homolysis_kcal_per_mol": 87.0}
{"bond": "C-H", "radicals_formed": "N[C]1CCN(Br)C(=O)C1 + [H]", "enthalpy_of_homolysis_kcal_per_mol": 91.6}
{"bond": "C-H", "radicals_formed": "NC1C[CH]N(Br)C(=O)C1 + [H]", "enthalpy_of_homolysis_kcal_per_mol": 93.2}
{"bond": "C-H", "radicals_formed": "NC1[CH]C(=O)N(Br)CC1 + [H]", "enthalpy_of_homolysis_kcal_per_mol": 96.3}
{"bond": "N-H", "radicals_formed": "[NH]C1CCN(Br)C(=O)C1 + [H]", "enthalpy_of_homolysis_kcal_per_mol": 101.4}
{"bond": "C-H", "radicals_formed": "NC1[CH]CN(Br)C(=O)C1 + [H]", "enthalpy_of_homolysis_kcal_per_mol": 101.5}

## CN=C(CN(C)C)OC

{"bond": "C-O", "radicals_formed": "CN=C([O])CN(C)C + [CH3]", "enthalpy_of_homolysis_kcal_per_mol": 71.5}
{"bond": "C-N", "radicals_formed": "[CH2]C(=NC)OC + C[N]C", "enthalpy_of_homolysis_kcal_per_mol": 71.6}
{"bond": "C-N", "radicals_formed": "[CH3] + COC(=[N])CN(C)C", "enthalpy_of_homolysis_kcal_per_mol": 78.4}
{"bond": "C-N", "radicals_formed": "C[N]CC(=NC)OC + [CH3]", "enthalpy_of_homolysis_kcal_per_mol": 79.4}
{"bond": "C-C", "radicals_formed": "CN=[C]OC + [CH2]N(C)C", "enthalpy_of_homolysis_kcal_per_mol": 84.2}
{"bond": "C-H", "radicals_formed": "CN=C([CH]N(C)C)OC + [H]", "enthalpy_of_homolysis_kcal_per_mol": 84.6}
{"bond": "C-H", "radicals_formed": "[CH2]N=C(CN(C)C)OC + [H]", "enthalpy_of_homolysis_kcal_per_mol": 89.2}
{"bond": "C-H", "radicals_formed": "[CH2]N(C)CC(=NC)OC + [H]", "enthalpy_of_homolysis_kcal_per_mol": 92.7}
{"bond": "C-O", "radicals_formed": "CN=[C]CN(C)C + C[O]", "enthalpy_of_homolysis_kcal_per_mol": 94.3}
{"bond": "C-H", "radicals_formed": "[CH2]OC(CN(C)C)=NC + [H]", "enthalpy_of_homolysis_kcal_per_mol": 98.7}

## CC(=O)NC1CC(=O)N(C(N)=O)C1

{"bond": "C-C", "radicals_formed": "[CH3] + NC(=O)N1CC(N[C]=O)CC1=O", "enthalpy_of_homolysis_kcal_per_mol": 89.3}
{"bond": "C-H", "radicals_formed": "CC(=O)N[C]1CC(=O)N(C(N)=O)C1 + [H]", "enthalpy_of_homolysis_kcal_per_mol": 93.8}
{"bond": "C-N", "radicals_formed": "CC([NH])=O + NC(=O)N1C[CH]CC1=O", "enthalpy_of_homolysis_kcal_per_mol": 94.1}
{"bond": "C-H", "radicals_formed": "CC(=O)NC1[CH]N(C(N)=O)C(=O)C1 + [H]", "enthalpy_of_homolysis_kcal_per_mol": 95.5}
{"bond": "C-H", "radicals_formed": "CC(=O)NC1[CH]C(=O)N(C(N)=O)C1 + [H]", "enthalpy_of_homolysis_kcal_per_mol": 96.3}
{"bond": "C-N", "radicals_formed": "C[C]=O + [NH]C1CC(=O)N(C(N)=O)C1", "enthalpy_of_homolysis_kcal_per_mol": 97.0}
{"bond": "C-H", "radicals_formed": "[CH2]C(=O)NC1CC(=O)N(C(N)=O)C1 + [H]", "enthalpy_of_homolysis_kcal_per_mol": 99.7}
{"bond": "C-N", "radicals_formed": "CC(=O)NC1C[N]C(=O)C1 + N[C]=O", "enthalpy_of_homolysis_kcal_per_mol": 103.9}
{"bond": "C-N", "radicals_formed": "CC(=O)NC1CC(=O)N([C]=O)C1 + [NH2]", "enthalpy_of_homolysis_kcal_per_mol": 105.6}
{"bond": "N-H", "radicals_formed": "CC(=O)[N]C1CC(=O)N(C(N)=O)C1 + [H]", "enthalpy_of_homolysis_kcal_per_mol": 107.7}
{"bond": "N-H", "radicals_formed": "CC(=O)NC1CC(=O)N(C([NH])=O)C1 + [H]", "enthalpy_of_homolysis_kcal_per_mol": 116.0}

## C=C(C)C=C(C1CC1)P(C)C

{"bond": "C-P", "radicals_formed": "C=C(C)C=C([P]C)C1CC1 + [CH3]", "enthalpy_of_homolysis_kcal_per_mol": 69.8}
{"bond": "C-P", "radicals_formed": "C=C(C)C=[C]C1CC1 + C[P]C", "enthalpy_of_homolysis_kcal_per_mol": 75.7}
{"bond": "C-C", "radicals_formed": "C=[C]C=C(C1CC1)P(C)C + [CH3]", "enthalpy_of_homolysis_kcal_per_mol": 85.7}
{"bond": "C-H", "radicals_formed": "[CH2]C(=C)C=C(C1CC1)P(C)C + [H]", "enthalpy_of_homolysis_kcal_per_mol": 89.1}
{"bond": "C-H", "radicals_formed": "C=C(C)C=C([C]1CC1)P(C)C + [H]", "enthalpy_of_homolysis_kcal_per_mol": 90.9}
{"bond": "C-C", "radicals_formed": "C=C(C)C=[C]P(C)C + [CH]1CC1", "enthalpy_of_homolysis_kcal_per_mol": 96.1}
{"bond": "C-H", "radicals_formed": "[CH2]P(C)C(=CC(=C)C)C1CC1 + [H]", "enthalpy_of_homolysis_kcal_per_mol": 97.5}
{"bond": "C-H", "radicals_formed": "C=C(C)[C]=C(C1CC1)P(C)C + [H]", "enthalpy_of_homolysis_kcal_per_mol": 97.5}
{"bond": "C-C", "radicals_formed": "C=[C]C + [CH]=C(C1CC1)P(C)C", "enthalpy_of_homolysis_kcal_per_mol": 107.2}
{"bond": "C-H", "radicals_formed": "C=C(C)C=C(C1[CH]C1)P(C)C + [H]", "enthalpy_of_homolysis_kcal_per_mol": 107.9}
{"bond": "C-H", "radicals_formed": "[CH]=C(C)C=C(C1CC1)P(C)C + [H]", "enthalpy_of_homolysis_kcal_per_mol": 110.6}

## C=CCOC1CCCN1

{"bond": "C-O", "radicals_formed": "[CH2]C=C + [O]C1CCCN1", "enthalpy_of_homolysis_kcal_per_mol": 69.1}
{"bond": "C-H", "radicals_formed": "C=C[CH]OC1CCCN1 + [H]", "enthalpy_of_homolysis_kcal_per_mol": 79.5}
{"bond": "C-O", "radicals_formed": "C=CC[O] + [CH]1CCCN1", "enthalpy_of_homolysis_kcal_per_mol": 84.1}
{"bond": "C-H", "radicals_formed": "C=CCOC1CC[CH]N1 + [H]", "enthalpy_of_homolysis_kcal_per_mol": 91.4}
{"bond": "C-H", "radicals_formed": "C=CCO[C]1CCCN1 + [H]", "enthalpy_of_homolysis_kcal_per_mol": 93.9}
{"bond": "N-H", "radicals_formed": "C=CCOC1CCC[N]1 + [H]", "enthalpy_of_homolysis_kcal_per_mol": 95.0}
{"bond": "C-C", "radicals_formed": "[CH]=C + [CH2]OC1CCCN1", "enthalpy_of_homolysis_kcal_per_mol": 95.4}
{"bond": "C-H", "radicals_formed": "C=CCOC1C[CH]CN1 + [H]", "enthalpy_of_homolysis_kcal_per_mol": 97.6}
{"bond": "C-H", "radicals_formed": "C=CCOC1[CH]CCN1 + [H]", "enthalpy_of_homolysis_kcal_per_mol": 98.4}
{"bond": "C-H", "radicals_formed": "C=[C]COC1CCCN1 + [H]", "enthalpy_of_homolysis_kcal_per_mol": 109.0}
{"bond": "C-H", "radicals_formed": "[CH]=CCOC1CCCN1 + [H]", "enthalpy_of_homolysis_kcal_per_mol": 111.3}